(CdO)20 clusters by shape (from a machine-learned potential, ±0.017 eV), computed

| shape | neighbours per atom | length × width × height (Å) | energy above the lowest of the shapes tried (eV) |
| --- | --- | --- | --- |
| stack of 4 rings of 10 atoms | 3.5 | 7.2 × 6.8 × 6.7 | 0.93 |
| block of 2 × 4 × 5 atoms | 4.1 | 8.9 × 6.9 × 2.5 | 0.00 |
| hollow cage | 3.0 | 9.5 × 8.7 × 5.6 | 1.72 |
| stack of 5 rings of 8 atoms | 3.6 | 8.8 × 5.5 × 5.4 | 0.11 |

Lowest (Å):
atom,x,y,z
Cd,0.072,0.014,0.007
O,-0.134,-0.202,2.132
Cd,-0.092,-0.205,4.280
O,-0.130,-0.193,6.429
Cd,0.083,0.031,8.552
O,-0.141,2.155,-0.179
Cd,-0.173,2.098,2.097
O,-0.170,2.057,4.276
Cd,-0.169,2.107,6.456
O,-0.130,2.172,8.732
Cd,-0.120,4.289,-0.143
O,-0.143,4.318,2.107
Cd,-0.131,4.341,4.272
O,-0.138,4.326,6.437
Cd,-0.109,4.306,8.688
O,-0.083,6.442,-0.046
Cd,-0.099,6.581,2.120
O,-0.078,6.677,4.267
Cd,-0.094,6.589,6.415
O,-0.072,6.459,8.581
O,2.210,-0.038,-0.035
Cd,2.232,-0.167,2.130
O,2.217,-0.255,4.278
Cd,2.237,-0.159,6.426
O,2.221,-0.020,8.590
Cd,2.247,2.115,-0.142
O,2.276,2.096,2.108
Cd,2.269,2.081,4.273
O,2.280,2.104,6.439
Cd,2.258,2.133,8.689
O,2.267,4.249,-0.187
Cd,2.306,4.315,2.090
O,2.308,4.366,4.269
Cd,2.312,4.324,6.448
O,2.279,4.267,8.724
Cd,2.056,6.390,-0.008
O,2.268,6.615,2.115
Cd,2.230,6.627,4.265
O,2.273,6.624,6.414
Cd,2.066,6.408,8.538


(CdTe)4 clusters by shape (machine-learned potential, ±1.7 kJ/mol)

shape,neighbours per atom,length × width × height (Å),energy above the lowest (kJ/mol)
puckered ring,2.0,5.0 × 5.0 × 1.9,0
flat ring,2.0,5.3 × 5.2 × 0.0,3
cube,3.0,3.2 × 3.2 × 3.2,12

Lowest (Å):
8
Cd4Te4
Cd     -0.286     -2.186     -1.711
Te     -1.081     -3.713      0.265
Cd     -0.847     -1.523      1.684
Cd      2.149      0.340     -1.804
Te      0.532     -0.607     -3.635
Te     -0.577      0.702      3.042
Cd      1.582      1.008      1.591
Te      3.713      1.261      0.086


TlF clusters by size (errors not measured)

units  neighbours per atom  mean bond (Å)  binding energy per unit, from single units (kcal/mol)
2      2.0                  2.29           16.9
3      2.3                  2.40           19.3
4      3.0                  2.42           25.3
6      3.0                  2.42           25.7